## Dissociation curves, computed (gas phase, molecules kept rigid in the shapes that they have in contact, zero with the same shapes far apart, from a machine-learned potential, ±0.4 kJ/mol)

### dimethylamine, CNC and nitromethane, C[N+](=O)[O-], N···N

distance (Å)	interaction energy (kJ/mol)
2.63	-12
2.83	-23
3.03	-25
3.23	-24
3.43	-21
3.73	-16
4.03	-12
4.53	-8
5.03	-5
6.03	-2
7.03	-1
9.03	-1

### O=[N+]([O-])/C=C/S and acetamide, CC(N)=O, H···O

distance (Å)	interaction energy (kJ/mol)
1.65	-21
1.85	-43
2.05	-47
2.25	-45
2.45	-40
2.75	-31
3.05	-24
3.55	-16
4.05	-11
5.05	-6
6.05	-3
8.05	-1

### hydrogen bromide, Br and bromomethane, CBr, Br···Br

distance (Å)	interaction energy (kJ/mol)
3.52	-6
3.72	-12
3.92	-14
4.12	-13
4.32	-11
4.62	-8
4.92	-6
5.42	-3
5.92	-2
6.92	-1
7.92	0
9.92	0